## Acidities, calculated (gas phase, 298.15 K, machine-learned potential, ±0.019 eV)

### OB(O)C1CCN1

| ion formed | atom | deprotonation enthalpy (eV) |
| --- | --- | --- |
| [O-]B(O)C1CCN1 | O | 15.425 |

### c1ccc(Cc2cc(-c3ccccc3)[nH]n2)cc1

| ion formed | atom | deprotonation enthalpy (eV) |
| --- | --- | --- |
| c1ccc(Cc2cc(-c3ccccc3)[n-]n2)cc1 | N | 14.896 |

### OCc1cocn1

| ion formed | atom | deprotonation enthalpy (eV) |
| --- | --- | --- |
| [O-]Cc1cocn1 | O | 16.030 |